Relaxed molecules: calculated positions (Å); atoms in no particular order

{"atoms": ["C", "O", "C", "H", "H", "C", "C", "H", "C", "C", "C", "C", "H", "O", "C", "O", "H", "O", "C", "H", "H", "H", "C", "O", "C", "H", "H", "H", "H"],
 "positions": [[-0.597, -1.491, 1.232], [-0.564, 2.893, 0.676], [3.126, 0.001, -0.813], [-3.167, -1.018, 1.084], [-0.339, -0.7, -2.367], [1.589, -1.51, -1.888], [-1.431, -0.893, 2.337], [0.337, 2.824, -1.707], [0.923, 0.769, -1.446], [2.835, -1.263, -1.32], [-2.743, -0.318, 1.806], [0.636, -0.497, -1.947], [-0.893, 1.637, -2.191], [-3.184, 1.998, 1.302], [-2.554, 1.006, 1.122], [0.696, -1.155, 1.342], [-0.853, -0.145, 2.876], [-1.031, -2.204, 0.365], [-0.116, 1.866, -1.464], [-3.461, -0.163, 2.607], [-1.657, -1.702, 3.031], [2.396, 1.991, -0.476], [2.174, 1.012, -0.878], [-1.549, 0.914, 0.164], [-0.755, 2.014, -0.106], [1.352, -2.49, -2.276], [3.576, -2.049, -1.275], [4.09, 0.2, -0.367], [1.159, -1.526, 0.574]]}

Bonds of each atom but hydrogen, with their lengths:
C1: C7 1.508, O16 1.340, O18 1.204
O2: C25 1.192
C3: C10 1.393, C23 1.390, H28 1.081
C6: C10 1.391, C12 1.392, H26 1.080
C7: C1 1.508, C11 1.528, H17 1.088, H21 1.090
C9: C12 1.391, C19 1.511, C23 1.395
C10: C3 1.393, C6 1.391, H27 1.081
C11: H4 1.091, C7 1.528, C15 1.502, H20 1.087
C12: H5 1.081, C6 1.392, C9 1.391
O14: C15 1.189
C15: C11 1.502, O14 1.189, O24 1.391
O16: C1 1.340, H29 0.970
O18: C1 1.204
C19: H8 1.087, C9 1.511, H13 1.088, C25 1.508
C23: C3 1.390, C9 1.395, H22 1.081
O24: C15 1.391, C25 1.383
C25: O2 1.192, C19 1.508, O24 1.383

Double bonds: C1=O18, O2=C25, O14=C15
Aromatic bonds: C3:C10, C3:C23, C6:C10, C6:C12, C9:C12, C9:C23

SMILES: O=C(O)CCC(=O)OC(=O)Cc1ccccc1

Atoms in the order of the SMILES: O18, C1, O16, C7, C11, C15, O14, O24, C25, O2, C19, C9, C12, C6, C10, C3, C23


{"atoms": ["C", "O", "H", "C", "O", "H", "C", "H", "H", "H", "H", "C", "H", "H", "H", "C", "H", "C", "H", "C", "C", "O", "S", "H"],
 "positions": [[-0.477, 0.739, 1.213], [0.445, -1.973, -2.751], [2.396, -1.511, -2.219], [1.48, -1.934, -1.789], [0.066, 0.615, -1.769], [0.127, -1.494, -0.181], [1.099, -1.151, -0.54], [-2.49, -0.462, 3.842], [0.232, 3.019, 0.701], [-2.065, 1.018, -0.219], [2.029, 0.68, -1.148], [-1.777, 0.723, 0.778], [0.11, -1.076, -2.835], [1.835, -1.347, 0.245], [1.622, 1.034, 1.153], [-2.68, 0.254, 1.768], [0.02, 1.572, -1.848], [0.764, 1.152, 0.483], [-3.745, 0.161, 1.62], [1.052, 0.343, -0.78], [-2.053, -0.079, 2.935], [0.688, 2.506, 0.032], [-0.368, 0.182, 2.835], [1.689, -2.968, -1.524]]}

Bonds of each atom but hydrogen, with their lengths:
C1: C12 1.371, C18 1.498, S23 1.718
O2: C4 1.414, H13 0.961
C4: O2 1.414, H3 1.097, C7 1.523, H24 1.088
O5: H17 0.961, C20 1.423
C7: C4 1.523, H6 1.091, H14 1.094, C20 1.514
C12: C1 1.371, H10 1.079, C16 1.420
C16: C12 1.420, H19 1.079, C21 1.366
C18: C1 1.498, H15 1.095, C20 1.527, O22 1.429
C20: O5 1.423, C7 1.514, H11 1.097, C18 1.527
C21: H8 1.077, C16 1.366, S23 1.708
O22: H9 0.958, C18 1.429
S23: C1 1.718, C21 1.708

Aromatic bonds: C1:C12, C1:S23, C12:C16, C16:C21, C21:S23

SMILES: OCC[C@@H](O)[C@@H](O)c1cccs1

Atoms in the order of the SMILES: O2, C4, C7, C20, O5, C18, O22, C1, C12, C16, C21, S23


{"atoms": ["H", "C", "C", "H", "O", "H", "C", "H", "C", "C", "C", "C", "N", "H", "C", "H", "H", "C", "H", "O", "H", "O", "C", "H", "H"],
 "positions": [[-3.454, 2.1, 2.167], [3.31, -0.839, -1.56], [-0.33, -1.108, 1.269], [0.115, -2.059, 1.531], [1.973, 0.766, -3.676], [-1.923, 2.264, 0.329], [-1.895, 0.678, 1.766], [2.041, 0.779, -1.075], [-1.478, 1.317, 0.605], [-0.502, 0.767, -0.223], [1.92, -0.225, -1.497], [1.446, -0.022, -2.941], [1.043, -1.065, -0.727], [4.012, -0.335, -2.239], [0.085, -0.451, 0.109], [-3.67, 0.546, 2.971], [-2.477, 1.688, 3.573], [-2.932, 1.286, 2.667], [0.222, -1.341, -2.507], [3.612, -1.809, -0.913], [1.579, -1.785, -0.255], [0.442, -0.817, -3.301], [-1.304, -0.549, 2.08], [-1.609, -1.074, 2.976], [-0.224, 1.287, -1.129]]}

Bonds of each atom but hydrogen, with their lengths:
C2: C11 1.521, H14 1.099, O20 1.204
C3: H4 1.082, C15 1.396, C23 1.385
O5: C12 1.200
C7: C9 1.389, C18 1.502, C23 1.398
C9: H6 1.082, C7 1.389, C10 1.393
C10: C9 1.393, C15 1.392, H25 1.081
C11: C2 1.521, H8 1.096, C12 1.533, N13 1.438
C12: O5 1.200, C11 1.533, O22 1.330
N13: C11 1.438, C15 1.412, H21 1.014
C15: C3 1.396, C10 1.392, N13 1.412
C18: H1 1.089, C7 1.502, H16 1.088, H17 1.091
O20: C2 1.204
O22: C12 1.330, H19 0.976
C23: C3 1.385, C7 1.398, H24 1.082

Double bonds: C2=O20, O5=C12
Aromatic bonds: C3:C15, C3:C23, C7:C9, C7:C23, C9:C10, C10:C15

SMILES: Cc1ccc(N[C@@H](C=O)C(=O)O)cc1

Atoms in the order of the SMILES: C18, C7, C9, C10, C15, N13, C11, C2, O20, C12, O5, O22, C3, C23


{"atoms": ["C", "C", "F", "H", "H", "H", "H", "C", "C", "H", "C", "H", "H", "N", "C", "C", "C", "C", "H", "C", "H", "C", "H", "C", "H", "C", "H"],
 "positions": [[-0.109, 1.211, 2.473], [1.74, 1.406, 0.955], [2.679, 2.744, 4.171], [-2.505, -1.292, -2.657], [-2.196, 1.424, 0.646], [-0.374, -3.907, -3.595], [1.068, -2.375, -2.321], [-2.497, 0.101, -1.016], [0.075, -2.122, -2.705], [-3.542, 0.355, -1.121], [-1.74, 0.699, -0.015], [3.524, 2.314, 1.772], [0.222, -1.642, -3.674], [-0.79, -3.281, -2.921], [2.51, 1.994, 1.953], [0.18, -0.539, -0.752], [-0.568, -1.139, -1.759], [0.424, 1.006, 1.197], [-0.893, -3.8, -2.058], [-1.918, -0.813, -1.887], [-1.119, 0.889, 2.685], [1.944, 2.177, 3.2], [1.221, -0.815, -0.63], [0.645, 1.796, 3.483], [2.162, 1.278, -0.032], [-0.388, 0.385, 0.129], [0.244, 1.949, 4.474]]}

Bonds of each atom but hydrogen, with their lengths:
C1: C18 1.398, H21 1.081, C24 1.390
C2: C15 1.391, C18 1.397, H25 1.081
F3: C22 1.343
C8: H10 1.081, C11 1.390, C20 1.389
C9: H7 1.094, H13 1.091, N14 1.462, C17 1.508
C11: H5 1.082, C8 1.390, C26 1.395
N14: H6 1.010, C9 1.462, H19 1.012
C15: C2 1.391, H12 1.079, C22 1.382
C16: C17 1.391, H23 1.084, C26 1.397
C17: C9 1.508, C16 1.391, C20 1.395
C18: C1 1.398, C2 1.397, C26 1.478
C20: H4 1.080, C8 1.389, C17 1.395
C22: F3 1.343, C15 1.382, C24 1.383
C24: C1 1.390, C22 1.383, H27 1.080
C26: C11 1.395, C16 1.397, C18 1.478

Aromatic bonds: C1:C18, C1:C24, C2:C15, C2:C18, C8:C11, C8:C20, C11:C26, C15:C22, C16:C17, C16:C26, C17:C20, C22:C24

SMILES: NCc1cccc(-c2ccc(F)cc2)c1

Atoms in the order of the SMILES: N14, C9, C17, C20, C8, C11, C26, C18, C2, C15, C22, F3, C24, C1, C16


{"atoms": ["F", "C", "H", "O", "H", "C", "C", "H", "O", "C", "H", "F", "H", "C", "H", "H", "O", "F", "C"],
 "positions": [[1.744, 3.315, -0.624], [-0.128, 0.947, 0.991], [-0.574, -2.055, -2.773], [-2.076, -2.475, -0.092], [-1.993, 0.019, 0.577], [-0.537, -2.741, -1.929], [0.917, 1.304, 0.238], [-0.101, 2.37, 2.251], [-0.452, -0.958, -0.403], [-0.955, -0.272, 0.735], [1.183, 0.685, -0.602], [1.405, 3.243, 1.503], [0.508, -2.978, -1.741], [1.772, 2.496, 0.434], [-1.092, -3.643, -2.155], [-0.927, -0.92, 1.612], [-0.622, 1.582, 2.073], [3.055, 2.168, 0.626], [-1.13, -2.085, -0.72]]}

Bonds of each atom but hydrogen, with their lengths:
F1: C14 1.338
C2: C7 1.337, C10 1.495, O17 1.348
O4: C19 1.201
C6: H3 1.088, H13 1.088, H15 1.083, C19 1.498
C7: C2 1.337, H11 1.077, C14 1.480
O9: C10 1.421, C19 1.353
C10: C2 1.495, H5 1.090, O9 1.421, H16 1.091
F12: C14 1.355
C14: F1 1.338, C7 1.480, F12 1.355, F18 1.338
O17: C2 1.348, H8 0.961
F18: C14 1.338
C19: O4 1.201, C6 1.498, O9 1.353

Double bonds: C2=C7, O4=C19

SMILES: CC(=O)OC/C(O)=C/C(F)(F)F

Atoms in the order of the SMILES: C6, C19, O4, O9, C10, C2, O17, C7, C14, F18, F12, F1


{"atoms": ["O", "O", "C", "C", "H", "C", "C", "C", "H", "H", "H", "H", "C", "H", "C", "O", "H", "N", "O", "N", "H", "C", "C"],
 "positions": [[1.922, 1.111, 1.911], [-4.113, -2.302, -2.629], [-2.1, -1.22, -2.334], [-0.014, -0.096, -2.128], [-1.381, -0.692, 0.918], [-0.991, -0.655, -2.94], [-0.151, -0.107, -0.74], [0.907, 0.489, 0.078], [-0.908, -0.657, -4.015], [1.775, 0.921, -0.413], [0.862, 0.352, -2.577], [3.177, 2.826, 3.397], [3.114, 1.814, 3.792], [3.99, 1.266, 3.452], [-2.266, -1.247, -0.956], [-2.967, -1.787, -4.394], [3.084, 1.837, 4.876], [-3.14, -1.816, -3.185], [0.973, 0.711, 3.941], [0.794, 0.494, 1.35], [-3.148, -1.701, -0.534], [1.87, 1.147, 3.288], [-1.284, -0.687, -0.158]]}

Bonds of each atom but hydrogen, with their lengths:
O1: N20 1.403, C22 1.378
O2: N18 1.221
C3: C6 1.384, C15 1.388, N18 1.470
C4: C6 1.388, C7 1.395, H11 1.082
C6: C3 1.384, C4 1.388, H9 1.078
C7: C4 1.395, C8 1.464, C23 1.400
C8: C7 1.464, H10 1.087, N20 1.277
C13: H12 1.088, H14 1.088, H17 1.085, C22 1.499
C15: C3 1.388, H21 1.078, C23 1.384
O16: N18 1.222
N18: O2 1.221, C3 1.470, O16 1.222
O19: C22 1.192
N20: O1 1.403, C8 1.277
C22: O1 1.378, C13 1.499, O19 1.192
C23: H5 1.080, C7 1.400, C15 1.384

Double bonds: O2=N18, C8=N20, O19=C22
Aromatic bonds: C3:C6, C3:C15, C4:C6, C4:C7, C7:C23, C15:C23

SMILES: CC(=O)O/N=C/c1ccc([N+](=O)[O-])cc1

Atoms in the order of the SMILES: C13, C22, O19, O1, N20, C8, C7, C23, C15, C3, N18, O2, O16, C6, C4


{"atoms": ["H", "C", "O", "F", "H", "H", "O", "C", "H", "H", "H", "O", "H", "H", "F", "H", "F", "C", "C", "C", "N", "H", "H", "C", "H"],
 "positions": [[0.324, -3.031, -1.36], [-0.072, 1.462, -2.303], [1.691, 0.22, -0.49], [-0.869, 1.897, 3.214], [-0.523, 0.664, -2.892], [-1.836, -2.011, -1.681], [-0.324, 1.28, -0.913], [-1.561, -1.258, -0.944], [1.674, -2.071, -0.748], [1.997, 0.939, 0.072], [0.997, 1.493, -2.504], [0.661, 1.293, 1.719], [-0.524, 2.415, -2.56], [-1.894, -1.619, 0.04], [0.615, 0.457, 3.78], [0.386, -2.605, 0.353], [1.188, 2.504, 3.422], [-0.08, 0.213, 1.131], [0.304, 0.166, -0.35], [0.609, -2.246, -0.662], [-0.126, -1.041, -1.013], [-1.146, 0.399, 1.234], [0.201, -0.719, 1.616], [0.399, 1.531, 3.009], [-2.088, -0.336, -1.174]]}

Bonds of each atom but hydrogen, with their lengths:
C2: H5 1.090, O7 1.424, H11 1.088, H13 1.086
O3: H10 0.963, C19 1.395
F4: C24 1.336
O7: C2 1.424, C19 1.397
C8: H6 1.089, H14 1.100, N21 1.453, H25 1.087
O12: C18 1.436, C24 1.338
F15: C24 1.340
F17: C24 1.319
C18: O12 1.436, C19 1.531, H22 1.087, H23 1.088
C19: O3 1.395, O7 1.397, C18 1.531, N21 1.443
C20: H1 1.088, H9 1.083, H16 1.099, N21 1.454
N21: C8 1.453, C19 1.443, C20 1.454
C24: F4 1.336, O12 1.338, F15 1.340, F17 1.319

SMILES: CO[C@@](O)(COC(F)(F)F)N(C)C

Atoms in the order of the SMILES: C2, O7, C19, O3, C18, O12, C24, F15, F17, F4, N21, C20, C8


{"atoms": ["C", "H", "H", "H", "O", "H", "H", "C", "C", "C", "C", "C", "C", "O", "H", "O", "H", "H", "C", "H", "N", "C", "O", "O", "H", "C", "N"],
 "positions": [[0.049, 2.184, 1.498], [-0.096, 0.134, 0.93], [2.353, -4.704, 0.561], [0.04, -5.214, -0.927], [-0.214, -1.286, -0.766], [-2.135, 0.77, -2.271], [-1.113, 4.825, -0.294], [0.137, -2.593, -0.988], [1.636, -4.427, -0.21], [-1.27, 2.752, -0.881], [-0.977, 1.422, -0.555], [-0.9, 3.797, -0.049], [-1.43, 0.417, -1.527], [0.749, 4.285, 3.052], [2.154, -4.433, -1.171], [0.615, -5.4, -0.179], [-1.795, 2.97, -1.802], [0.581, -3.02, 1.035], [-0.316, 1.149, 0.65], [1.914, -2.305, 0.138], [0.157, 4.584, 2.026], [-0.241, 3.489, 1.13], [-0.275, -3.264, -1.886], [-0.128, 5.721, 1.686], [0.553, 1.995, 2.432], [1.104, -3.033, 0.077], [-1.149, -0.818, -1.711]]}

Bonds of each atom but hydrogen, with their lengths:
C1: C19 1.387, C22 1.387, H25 1.078
O5: C8 1.371, N27 1.409
C8: O5 1.371, O23 1.194, C26 1.504
C9: H3 1.089, H15 1.092, O16 1.411, C26 1.519
C10: C11 1.400, C12 1.386, H17 1.082
C11: C10 1.400, C13 1.470, C19 1.401
C12: H7 1.078, C10 1.386, C22 1.385
C13: H6 1.084, C11 1.470, N27 1.280
O14: N21 1.222
O16: H4 0.962, C9 1.411
C19: C1 1.387, H2 1.076, C11 1.401
N21: O14 1.222, C22 1.470, O24 1.220
C22: C1 1.387, C12 1.385, N21 1.470
O23: C8 1.194
O24: N21 1.220
C26: C8 1.504, C9 1.519, H18 1.092, H20 1.091
N27: O5 1.409, C13 1.280

Double bonds: C8=O23, C13=N27, N21=O24
Aromatic bonds: C1:C19, C1:C22, C10:C11, C10:C12, C11:C19, C12:C22

SMILES: O=C(CCO)O/N=C\c1ccc([N+](=O)[O-])cc1

Atoms in the order of the SMILES: O23, C8, C26, C9, O16, O5, N27, C13, C11, C10, C12, C22, N21, O24, O14, C1, C19